## Bond dissociation enthalpies (calculated, gas phase, 298.15 K, ±2 kJ/mol)

### O=C(CO)OCC(F)(F)F

bond: radicals formed | bond dissociation enthalpy (kJ/mol)
C-H: O=C([CH]O)OCC(F)(F)F + hydrogen atom ([H]) | 352.5
C-O: [O]C(=O)CO + [CH2]C(F)(F)F | 377.4
C-O: [CH2]C(=O)OCC(F)(F)F + hydroxyl radical ([OH]) | 377.9
C-C: O=[C]OCC(F)(F)F + [CH2]O | 384.0
C-C: [CH2]OC(=O)CO + F[C](F)F | 402.0
C-H: O=C(CO)O[CH]C(F)(F)F + hydrogen atom ([H]) | 420.6
C-O: O=[C]CO + [O]CC(F)(F)F | 420.9
O-H: [O]CC(=O)OCC(F)(F)F + hydrogen atom ([H]) | 457.9
C-F: O=C(CO)OC[C](F)F + fluorine atom ([F]) | 529.9

### O=C(CO)OCC(F)F

C-H: O=C([CH]O)OCC(F)F + hydrogen atom ([H]) | 352.5
C-O: [CH2]C(=O)OCC(F)F + hydroxyl radical ([OH]) | 377.4
C-O: [O]C(=O)CO + [CH2]C(F)F | 382.1
C-C: O=[C]OCC(F)F + [CH2]O | 384.8
C-C: [CH2]OC(=O)CO + F[CH]F | 387.5
C-H: O=C(CO)O[CH]C(F)F + hydrogen atom ([H]) | 419.4
C-O: O=[C]CO + [O]CC(F)F | 422.8
C-H: O=C(CO)OC[C](F)F + hydrogen atom ([H]) | 427.8
O-H: [O]CC(=O)OCC(F)F + hydrogen atom ([H]) | 457.9
C-F: O=C(CO)OC[CH]F + fluorine atom ([F]) | 497.7

### O=C(CO)OCC1CC1

C-H: O=C([CH]O)OCC1CC1 + hydrogen atom ([H]) | 354.9
C-O: [O]C(=O)CO + [CH2]C1CC1 | 378.6
C-C: O=[C]OCC1CC1 + [CH2]O | 379.6
C-O: [CH2]C(=O)OCC1CC1 + hydroxyl radical ([OH]) | 381.6
C-H: O=C(CO)O[CH]C1CC1 + hydrogen atom ([H]) | 405.4
C-C: [CH2]OC(=O)CO + [CH]1CC1 | 416.9
C-O: O=[C]CO + [O]CC1CC1 | 425.2
C-H: O=C(CO)OC[C]1CC1 + hydrogen atom ([H]) | 449.9
C-H: O=C(CO)OCC1[CH]C1 + hydrogen atom ([H]) | 456.5
O-H: [O]CC(=O)OCC1CC1 + hydrogen atom ([H]) | 458.9

### O=C(CO)OCCO

C-H: O=C([CH]O)OCCO + hydrogen atom ([H]) | 352.7
C-C: [CH2]OC(=O)CO + [CH2]O | 366.2
C-O: [CH2]C(=O)OCCO + hydroxyl radical ([OH]) | 379.1
C-C: O=[C]OCCO + [CH2]O | 379.9
C-H: O=C(CO)OC[CH]O + hydrogen atom ([H]) | 382.5
C-O: [O]C(=O)CO + [CH2]CO | 390.3
C-O: [CH2]COC(=O)CO + hydroxyl radical ([OH]) | 398.9
C-H: O=C(CO)O[CH]CO + hydrogen atom ([H]) | 416.9
C-O: O=[C]CO + [O]CCO | 423.3
O-H: [O]CCOC(=O)CO + hydrogen atom ([H]) | 446.7
O-H: [O]CC(=O)OCCO + hydrogen atom ([H]) | 457.1

### O=C(CO)OCCl

C-Cl: [CH2]OC(=O)CO + chlorine atom ([Cl]) | 344.5
C-H: O=C([CH]O)OCCl + hydrogen atom ([H]) | 351.9
C-O: [O]C(=O)CO + [CH2]Cl | 371.3
C-O: [CH2]C(=O)OCCl + hydroxyl radical ([OH]) | 377.1
C-C: O=[C]OCCl + [CH2]O | 381.6
C-O: O=[C]CO + [O]CCl | 407.4
C-H: O=C(CO)O[CH]Cl + hydrogen atom ([H]) | 414.0
O-H: [O]CC(=O)OCCl + hydrogen atom ([H]) | 459.1

### O=C(CO)OCF

C-H: O=C([CH]O)OCF + hydrogen atom ([H]) | 352.0
C-O: [CH2]C(=O)OCF + hydroxyl radical ([OH]) | 377.5
C-C: O=[C]OCF + [CH2]O | 379.0
C-O: O=[C]CO + [O]CF | 399.9
C-O: [O]C(=O)CO + [CH2]F | 403.8
C-H: O=C(CO)O[CH]F + hydrogen atom ([H]) | 427.0
O-H: [O]CC(=O)OCF + hydrogen atom ([H]) | 458.4
C-F: [CH2]OC(=O)CO + fluorine atom ([F]) | 480.8

### O=C(CO)OCS

C-S: [CH2]OC(=O)CO + sulfanyl radical ([SH]) | 312.6
C-H: O=C([CH]O)OCS + hydrogen atom ([H]) | 353.0
C-O: [O]C(=O)CO + [CH2]S | 360.0
S-H: O=C(CO)OC[S] + hydrogen atom ([H]) | 367.7
C-O: [CH2]C(=O)OCS + hydroxyl radical ([OH]) | 378.4
C-C: O=[C]OCS + [CH2]O | 382.3
C-H: O=C(CO)O[CH]S + hydrogen atom ([H]) | 406.6
C-O: O=[C]CO + [O]CS | 420.9
O-H: [O]CC(=O)OCS + hydrogen atom ([H]) | 458.4

### O=C(COC(F)(F)F)OCCO

C-C: [CH2]OC(=O)COC(F)(F)F + [CH2]O | 368.2
C-C: O=[C]OCCO + [CH2]OC(F)(F)F | 375.3
C-O: [CH2]C(=O)OCCO + [O]C(F)(F)F | 377.2
C-H: O=C(COC(F)(F)F)OC[CH]O + hydrogen atom ([H]) | 383.3
C-O: [O]C(=O)COC(F)(F)F + [CH2]CO | 388.3
C-H: O=C([CH]OC(F)(F)F)OCCO + hydrogen atom ([H]) | 389.1
C-O: [CH2]COC(=O)COC(F)(F)F + hydroxyl radical ([OH]) | 401.1
C-H: O=C(COC(F)(F)F)O[CH]CO + hydrogen atom ([H]) | 417.6
C-O: O=[C]COC(F)(F)F + [O]CCO | 418.7
C-O: [O]CC(=O)OCCO + F[C](F)F | 434.7
O-H: [O]CCOC(=O)COC(F)(F)F + hydrogen atom ([H]) | 448.8
C-F: O=C(CO[C](F)F)OCCO + fluorine atom ([F]) | 536.0